**Calculated bonds broken and formed (gas phase, 298.15 K, bond dissociation enthalpies in kcal/mol, machine-learned potential, ±0.5 kcal/mol)**

O=CC(C=CC(=O)O)C(F)F + [H][H] → FCF + O=CCC=CC(=O)O; broken C-C in O=CC(C=CC(=O)O)C(F)F 72.9, H-H in [H][H] 104.1; formed C-H in FCF 101.6, C-H in O=CCC=CC(=O)O 80.7; ΔH 177.0 - 182.3 = -5.3 kcal/mol